Reaction thermochemistry (calculated, isolated molecules, 298.15 K, from a machine-learned potential, ±3 kJ/mol)

| reaction | type | reaction enthalpy (kJ/mol) | ΔG (kJ/mol) |
| --- | --- | --- | --- |
| N#Cc1ccc(Cc2cccc(O)c2)cc1 + methane (C) = Cc1ccc(C#N)cc1 + Cc1cccc(O)c1 | exchange of groups with methane | 10 | -6 |
| N#Cc1ccc(Cc2cccc(O)c2)cc1 + methane (C) = hydrogen cyanide (C#N) + Cc1ccc(Cc2cccc(O)c2)cc1 | exchange of groups with methane | 39 | 34 |
| N#Cc1ccc(Cc2cccc(O)c2)cc1 + chlorine (ClCl) = N#Cc1ccc(C(Cl)c2cccc(O)c2)cc1 + hydrogen chloride (Cl) | chlorination of a saturated carbon | -114 | -111 |
| N#Cc1ccc(Cc2cccc(O)c2)cc1 + nitric acid (O[N+](=O)[O-]) = N#Cc1ccc(Cc2cc(O)ccc2[N+](=O)[O-])cc1 + water (O) | nitration of the aromatic ring with nitric acid | -121 | -113 |
| N#Cc1ccc(Cc2cccc(O)c2)cc1 + nitric acid (O[N+](=O)[O-]) = N#Cc1ccc(Cc2cccc(O)c2[N+](=O)[O-])cc1 + water (O) | nitration of the aromatic ring with nitric acid | -127 | -116 |
| N#Cc1ccc(Cc2cccc(O)c2)cc1 + water (O) = NC(=O)c1ccc(Cc2cccc(O)c2)cc1 | addition of water to the C≡N bond | -73 | -25 |
| N#Cc1ccc(Cc2cccc(O)c2)cc1 + chlorine (ClCl) = N#Cc1ccc(Cc2cccc(O)c2)c(Cl)c1 + hydrogen chloride (Cl) | chlorination of the aromatic ring | -121 | -118 |
| N#Cc1ccc(Cc2cccc(O)c2)cc1 + chlorine (ClCl) = N#Cc1ccc(Cc2ccc(Cl)c(O)c2)cc1 + hydrogen chloride (Cl) | chlorination of the aromatic ring | -127 | -124 |
| CP(C)c1noc(Br)n1 + chlorine (ClCl) = CP(CCl)c1noc(Br)n1 + hydrogen chloride (Cl) | chlorination of a saturated carbon | -110 | -106 |
| CP(C)c1noc(Br)n1 + hydrogen chloride (Cl) = CP(C)c1noc(Cl)n1 + hydrogen bromide (Br) | exchange of bromine for chlorine | 3 | 3 |
| CS(=O)(=O)c1cc(S(C)(=O)=O)on1 + chlorine (ClCl) = CS(=O)(=O)c1noc(S(C)(=O)=O)c1Cl + hydrogen chloride (Cl) | chlorination of the aromatic ring | -85 | -82 |
| CS(=O)(=O)c1cc(S(C)(=O)=O)on1 + chlorine (ClCl) = CS(=O)(=O)c1cc(S(=O)(=O)CCl)on1 + hydrogen chloride (Cl) | chlorination of a saturated carbon | -91 | -88 |
| CS(=O)(=O)c1cc(S(C)(=O)=O)on1 + chlorine (ClCl) = CS(=O)(=O)c1cc(S(=O)(=O)CCl)no1 + hydrogen chloride (Cl) | chlorination of a saturated carbon | -91 | -88 |
| CS(=O)(=O)c1cc(S(C)(=O)=O)on1 + nitric acid (O[N+](=O)[O-]) = CS(=O)(=O)c1noc(S(C)(=O)=O)c1[N+](=O)[O-] + water (O) | nitration of the aromatic ring with nitric acid | -61 | -53 |
| COCCC(=O)CC(O)S + water (O) = COCCC(O)(O)CC(O)S | hydration of the carbonyl group | -36 | 15 |
| COCCC(=O)CC(O)S + methylamine (CN) = CN=C(CCOC)CC(O)S + water (O) | imine formation with methylamine | 4 | 7 |
| COCCC(=O)CC(O)S + chlorine (ClCl) = COC(Cl)CC(=O)CC(O)S + hydrogen chloride (Cl) | chlorination of a saturated carbon | -139 | -138 |
| COCCC(=O)CC(O)S + hydroxylamine (NO) = COCCC(CC(O)S)=NO + water (O) | oxime formation | -36 | -32 |
| COCCC(=O)CC(O)S + methane (C) = CCCOC + O=CCC(O)S | exchange of groups with methane | 46 | 35 |
| COCCC(=O)CC(O)S + hydrogen ([H][H]) = COCCC(O)CC(O)S | hydrogenation of the C=O bond | -53 | -16 |
| COCCC(=O)CC(O)S = COCCC(=O)C=CS + water (O) | loss of water | 34 | -15 |
| COCCC(=O)CC(O)S = COCCC(=O)CC(=O)S + hydrogen ([H][H]) | loss of hydrogen from the alcohol | 48 | 11 |
| CC#CNC(=O)NOC(F)(F)F + hydrogen ([H][H]) = CC=CNC(=O)NOC(F)(F)F | hydrogenation of the C#C bond to C=C | -205 | -164 |
| CC#CNC(=O)NOC(F)(F)F + chlorine (ClCl) = O=C(NC#CCCl)NOC(F)(F)F + hydrogen chloride (Cl) | chlorination of a saturated carbon | -101 | -96 |
| CC#CNC(=O)NOC(F)(F)F + water (O) = CC#CNC(=O)O + NOC(F)(F)F | hydrolysis of the C(=O)-N bond | -6 | -14 |
| CC#CNC(=O)NOC(F)(F)F + methane (C) = C#CNC(=O)NOC(F)(F)F + ethane (CC) | exchange of groups with methane | 30 | 30 |
| CC#CNC(=O)NOC(F)(F)F + water (O) = CC#CN + O=C(O)NOC(F)(F)F | hydrolysis of the C(=O)-N bond | 14 | 8 |
| CSc1ccc(C=O)o1 + hydrogen peroxide (OO) = CS(=O)c1ccc(C=O)o1 + water (O) | oxidation of the sulfur atom with hydrogen peroxide | -195 | -188 |
| CSc1ccc(C=O)o1 + methylamine (CN) = CN=Cc1ccc(SC)o1 + water (O) | imine formation with methylamine | -22 | -17 |
| CSc1ccc(C=O)o1 + nitric acid (O[N+](=O)[O-]) = CSc1cc([N+](=O)[O-])c(C=O)o1 + water (O) | nitration of the aromatic ring with nitric acid | -99 | -93 |
| CSc1ccc(C=O)o1 + hydrogen ([H][H]) = CSc1ccc(CO)o1 | hydrogenation of the C=O bond | -65 | -31 |
| CSc1ccc(C=O)o1 + chlorine (ClCl) = CSc1oc(C=O)cc1Cl + hydrogen chloride (Cl) | chlorination of the aromatic ring | -107 | -105 |
| CSc1ccc(C=O)o1 + nitric acid (O[N+](=O)[O-]) = CSc1oc(C=O)cc1[N+](=O)[O-] + water (O) | nitration of the aromatic ring with nitric acid | -115 | -108 |
| CSc1ccc(C=O)o1 + chlorine (ClCl) = O=Cc1ccc(SCCl)o1 + hydrogen chloride (Cl) | chlorination of a saturated carbon | -111 | -107 |
| CSc1ccc(C=O)o1 + chlorine (ClCl) = CSc1cc(Cl)c(C=O)o1 + hydrogen chloride (Cl) | chlorination of the aromatic ring | -107 | -105 |
| CS(=O)(=O)c1cc(CN)nc(C(=O)O)c1 + methane (C) = Cc1cc(S(C)(=O)=O)cc(CN)n1 + formic acid (O=CO) | exchange of groups with methane | 30 | 18 |
| CS(=O)(=O)c1cc(CN)nc(C(=O)O)c1 + chlorine (ClCl) = NCc1cc(S(=O)(=O)CCl)cc(C(=O)O)n1 + hydrogen chloride (Cl) | chlorination of a saturated carbon | -94 | -90 |
| CS(=O)(=O)c1cc(CN)nc(C(=O)O)c1 + chlorine (ClCl) = CS(=O)(=O)c1cc(C(=O)O)nc(C(N)Cl)c1 + hydrogen chloride (Cl) | chlorination of a saturated carbon | -135 | -131 |
| CS(=O)(=O)c1cc(CN)nc(C(=O)O)c1 = CS(=O)(=O)c1ccnc(CN)c1 + carbon dioxide (O=C=O) | loss of carbon dioxide | -19 | -64 |
| CS(=O)(=O)c1cc(CN)nc(C(=O)O)c1 + methane (C) = methylamine (CN) + Cc1cc(S(C)(=O)=O)cc(C(=O)O)n1 | exchange of groups with methane | 19 | 8 |
| CS(=O)(=O)c1cc(CN)nc(C(=O)O)c1 + nitric acid (O[N+](=O)[O-]) = CS(=O)(=O)c1cc(CN)nc(C(=O)O)c1[N+](=O)[O-] + water (O) | nitration of the aromatic ring with nitric acid | -69 | -61 |
| CS(=O)(=O)c1cc(CN)nc(C(=O)O)c1 + methanol (CO) = COC(=O)c1cc(S(C)(=O)=O)cc(CN)n1 + water (O) | esterification with methanol | -10 | -6 |
| CS(=O)(=O)c1cc(CN)nc(C(=O)O)c1 + chlorine (ClCl) = CS(=O)(=O)c1cc(CN)nc(C(=O)O)c1Cl + hydrogen chloride (Cl) | chlorination of the aromatic ring | -80 | -76 |